Reaction thermochemistry, computed (isolated molecules, 298.15 K, ±2 kJ/mol)

reaction	type	heat of reaction (kJ/mol)	ΔG (kJ/mol)	log10 K
C=CCC(C)N=[N+]=[N-] + methane, C = 1-butene, C=CCC + CCN=[N+]=[N-]	exchange of groups with methane	24.7	14.3	-2.5
C=CCC(C)N=[N+]=[N-] + hydrogen bromide, Br = CC(CCCBr)N=[N+]=[N-]	addition of hydrogen bromide to the C=C bond	-72.4	-26.7	4.7
C=CCC(C)N=[N+]=[N-] + hydrogen, [H][H] = C=CCC(C)N + nitrogen, N#N	reduction of the azide with hydrogen	-318.9	-326.6	57.2
C=CCC(C)N=[N+]=[N-] + 1,3-butadiene, C=CC=C = CC(CC1CC=CCC1)N=[N+]=[N-]	Diels-Alder reaction with 1,3-butadiene	-167.1	-104.6	18.3
C=CCC(C)N=[N+]=[N-] + hydrogen chloride, Cl = CC(Cl)CC(C)N=[N+]=[N-]	addition of hydrogen chloride to the C=C bond	-75.9	-29.8	5.2
C=CCC(C)N=[N+]=[N-] + hydrogen chloride, Cl = CC(CCCCl)N=[N+]=[N-]	addition of hydrogen chloride to the C=C bond	-64.9	-19.3	3.4
C=CCC(C)N=[N+]=[N-] + water, O = CC(CCCO)N=[N+]=[N-]	addition of water to the C=C bond	-36.2	12.9	-2.3
C=CCC(C)N=[N+]=[N-] + hydrogen bromide, Br = CC(Br)CC(C)N=[N+]=[N-]	addition of hydrogen bromide to the C=C bond	-86.8	-40.5	7.1
C=CCC(C)N[N+](=O)[O-] + chlorine, ClCl = C=CCC(C)(Cl)N[N+](=O)[O-] + hydrogen chloride, Cl	chlorination of a saturated carbon	-125.1	-120.8	21.2
C=CCC(C)N[N+](=O)[O-] + hydrogen chloride, Cl = CC(Cl)CC(C)N[N+](=O)[O-]	addition of hydrogen chloride to the C=C bond	-66.6	-20.1	3.5
C=CCC(C)N[N+](=O)[O-] + hydrogen, [H][H] = CCCC(C)N[N+](=O)[O-]	hydrogenation of the C=C bond	-123.5	-89.2	15.6
C=CCC(C)N[N+](=O)[O-] + hydrogen bromide, Br = CC(CCCBr)N[N+](=O)[O-]	addition of hydrogen bromide to the C=C bond	-68.0	-22.9	4.0
C=CCC(C)N[N+](=O)[O-] + chlorine, ClCl = C=CC(Cl)C(C)N[N+](=O)[O-] + hydrogen chloride, Cl	chlorination of a saturated carbon	-122.6	-119.3	20.9
C=CCC(C)N[N+](=O)[O-] + hydrogen chloride, Cl = CC(CCCCl)N[N+](=O)[O-]	addition of hydrogen chloride to the C=C bond	-58.8	-14.5	2.5
C=CCC(C)N[N+](=O)[O-] + methane, C = 1-butene, C=CCC + CCN[N+](=O)[O-]	exchange of groups with methane	25.5	15.2	-2.7
C=CCC(C)N[N+](=O)[O-] + water, O = CC(CCCO)N[N+](=O)[O-]	addition of water to the C=C bond	-34.3	16.1	-2.8
C=CCC(C)OC + methane, C = propene, C=CC + COC(C)C	exchange of groups with methane	9.9	2.2	-0.4
C=CCC(C)OC + chlorine, ClCl = C=CCC(CCl)OC + hydrogen chloride, Cl	chlorination of a saturated carbon	-116.5	-113.7	19.9
C=CCC(C)OC + hydrogen bromide, Br = COC(C)CC(C)Br	addition of hydrogen bromide to the C=C bond	-81.0	-34.5	6.0
C=CCC(C)OC + hydrogen, [H][H] = CCCC(C)OC	hydrogenation of the C=C bond	-125.7	-89.9	15.7
C=CCC(C)OC + bromine, BrBr = COC(C)CC(Br)CBr	addition of bromine to the C=C bond	-123.8	-73.6	12.9
C=CCC(C)OC + hydrogen chloride, Cl = COC(C)CCCCl	addition of hydrogen chloride to the C=C bond	-64.6	-18.0	3.1
C=CCC(C)OC + 1,3-butadiene, C=CC=C = COC(C)CC1CC=CCC1	Diels-Alder reaction with 1,3-butadiene	-164.3	-101.5	17.8
C=CCC(C)OC + hydrogen chloride, Cl = COC(C)CC(C)Cl	addition of hydrogen chloride to the C=C bond	-79.3	-33.0	5.8
C=CCC(C)ON=O + chlorine, ClCl = C=CCC(CCl)ON=O + hydrogen chloride, Cl	chlorination of a saturated carbon	-113.2	-111.0	19.4
C=CCC(C)ON=O + hydrogen chloride, Cl = CC(CCCCl)ON=O	addition of hydrogen chloride to the C=C bond	-63.9	-18.5	3.2
C=CCC(C)ON=O + hydrogen bromide, Br = CC(Br)CC(C)ON=O	addition of hydrogen bromide to the C=C bond	-84.8	-37.7	6.6
C=CCC(C)ON=O + methane, C = ethylene, C=C + CCC(C)ON=O	exchange of groups with methane	19.6	16.1	-2.8
C=CCC(C)ON=O + 1,3-butadiene, C=CC=C = CC(CC1CC=CCC1)ON=O	Diels-Alder reaction with 1,3-butadiene	-166.3	-102.7	18.0
C=CCC(C)ON=O + water, O = CC(CCCO)ON=O	addition of water to the C=C bond	-36.7	13.4	-2.3
C=CCC(C)ON=O + hydrogen bromide, Br = CC(CCCBr)ON=O	addition of hydrogen bromide to the C=C bond	-72.9	-27.0	4.7
C=CCC(C)ON=O + water, O = CC(O)CC(C)ON=O	addition of water to the C=C bond	-54.2	-5.0	0.9
C=CCC(C)S + methane, C = ethylene, C=C + CCC(C)S	exchange of groups with methane	23.2	19.1	-3.3
C=CCC(C)S + 1,3-butadiene, C=CC=C = CC(S)CC1CC=CCC1	Diels-Alder reaction with 1,3-butadiene	-163.4	-101.5	17.8
C=CCC(C)S + bromine, BrBr = CC(S)CC(Br)CBr	addition of bromine to the C=C bond	-120.2	-71.7	12.6
C=CCC(C)S + water, O = CC(S)CCCO	addition of water to the C=C bond	-32.2	12.4	-2.2
C=CCC(C)S + hydrogen bromide, Br = CC(S)CC(C)Br	addition of hydrogen bromide to the C=C bond	-83.6	-37.2	6.5
C=CCC(C)S + chlorine, ClCl = C=CCC(S)CCl + hydrogen chloride, Cl	chlorination of a saturated carbon	-119.5	-116.6	20.4
C=CCC(C)S + hydrogen chloride, Cl = CC(S)CCCCl	addition of hydrogen chloride to the C=C bond	-61.6	-16.3	2.9
C=CCC(C)S + chlorine, ClCl = C=CCC(C)(S)Cl + hydrogen chloride, Cl	chlorination of a saturated carbon	-123.7	-120.5	21.1
C=CCC(C)SC + bromine, BrBr = CSC(C)CC(Br)CBr	addition of bromine to the C=C bond	-123.0	-73.2	12.8
C=CCC(C)SC + water, O = CSC(C)CCCO	addition of water to the C=C bond	-36.6	13.8	-2.4
C=CCC(C)SC + hydrogen chloride, Cl = CSC(C)CCCCl	addition of hydrogen chloride to the C=C bond	-63.7	-15.8	2.8
C=CCC(C)SC + hydrogen bromide, Br = CSC(C)CCCBr	addition of hydrogen bromide to the C=C bond	-73.9	-26.1	4.6
C=CCC(C)SC + hydrogen peroxide, OO = C=CCC(C)S(C)=O + water, O	oxidation of the sulfur atom with hydrogen peroxide	-220.6	-214.0	37.5
C=CCC(C)SC + chlorine, ClCl = C=CCC(C)SCCl + hydrogen chloride, Cl	chlorination of a saturated carbon	-116.5	-112.7	19.7
C=CCC(C)SC + water, O = CSC(C)CC(C)O	addition of water to the C=C bond	-56.2	-4.9	0.9
C=CCC(C)SC + hydrogen bromide, Br = CSC(C)CC(C)Br	addition of hydrogen bromide to the C=C bond	-85.5	-38.1	6.7
C=CCC(C)[N+](=O)[O-] + water, O = CC(CCCO)[N+](=O)[O-]	addition of water to the C=C bond	-40.1	10.8	-1.9
C=CCC(C)[N+](=O)[O-] + 1,3-butadiene, C=CC=C = CC(CC1CC=CCC1)[N+](=O)[O-]	Diels-Alder reaction with 1,3-butadiene	-167.9	-104.8	18.4
C=CCC(C)[N+](=O)[O-] + hydrogen chloride, Cl = CC(Cl)CC(C)[N+](=O)[O-]	addition of hydrogen chloride to the C=C bond	-74.6	-28.2	4.9
C=CCC(C)[N+](=O)[O-] + methane, C = 1-butene, C=CCC + CC[N+](=O)[O-]	exchange of groups with methane	26.7	16.7	-2.9
C=CCC(C)[N+](=O)[O-] + water, O = CC(O)CC(C)[N+](=O)[O-]	addition of water to the C=C bond	-55.4	-8.1	1.4
C=CCC(C)[N+](=O)[O-] + methane, C = propene, C=CC + CC(C)[N+](=O)[O-]	exchange of groups with methane	10.3	2.2	-0.4
C=CCC(C)[N+](=O)[O-] + hydrogen chloride, Cl = CC(CCCCl)[N+](=O)[O-]	addition of hydrogen chloride to the C=C bond	-65.2	-18.6	3.3
C=CCC(C)[N+](=O)[O-] + hydrogen, [H][H] = CCCC(C)[N+](=O)[O-]	hydrogenation of the C=C bond	-128.2	-92.0	16.1
CC(=O)C(C)CBr + hydrogen cyanide, C#N = CC(CBr)C(C)(O)C#N	addition of hydrogen cyanide to the carbonyl group	-42.8	8.5	-1.5
CC(=O)C(C)CBr + hydroxylamine, NO = CC(=NO)C(C)CBr + water, O	oxime formation	-43.1	-37.7	6.6
CC(=O)C(C)CBr + chlorine, ClCl = CC(CBr)C(=O)CCl + hydrogen chloride, Cl	chlorination of a saturated carbon	-105.1	-102.4	17.9
CC(=O)C(C)CBr + methylamine, CN = CN=C(C)C(C)CBr + water, O	imine formation with methylamine	-3.2	1.1	-0.2
CC(=O)C(C)CBr + hydrogen chloride, Cl = CC(=O)C(C)CCl + hydrogen bromide, Br	exchange of bromine for chlorine	9.4	9.3	-1.6
CC(=O)C(C)CBr + chlorine, ClCl = CC(=O)C(C)(Cl)CBr + hydrogen chloride, Cl	chlorination of a saturated carbon	-124.1	-119.1	20.9
CC(=O)C(C)CBr + methane, C = acetone, CC(C)=O + CCCBr	exchange of groups with methane	13.0	2.7	-0.5
CC(=O)C(C)CBr + hydrogen, [H][H] = CC(O)C(C)CBr	hydrogenation of the C=O bond	-57.3	-18.3	3.2
CC(=O)C(C)CC(C)C + chlorine, ClCl = CC(=O)C(C)(Cl)CC(C)C + hydrogen chloride, Cl	chlorination of a saturated carbon	-127.3	-120.4	21.1
CC(=O)C(C)CC(C)C + chlorine, ClCl = CC(=O)C(C)C(Cl)C(C)C + hydrogen chloride, Cl	chlorination of a saturated carbon	-130.4	-126.0	22.1
CC(=O)C(C)CC(C)C + methane, C = ethane, CC + CC(=O)CCC(C)C	exchange of groups with methane	14.8	10.0	-1.7
CC(=O)C(C)CC(C)C + hydroxylamine, NO = CC(=NO)C(C)CC(C)C + water, O	oxime formation	-48.3	-41.4	7.3
CC(=O)C(C)CC(C)C + water, O = CC(C)CC(C)C(C)(O)O	hydration of the carbonyl group	-18.4	33.0	-5.8
CC(=O)C(C)CC(C)C + hydrogen, [H][H] = CC(C)CC(C)C(C)O	hydrogenation of the C=O bond	-52.4	-13.7	2.4
CC(=O)C(C)CC(C)C + methanol, CO = COC(C)(O)C(C)CC(C)C	addition of methanol to the carbonyl group	-30.1	27.9	-4.9
CC(=O)C(C)CC(C)C + hydrogen cyanide, C#N = CC(C)CC(C)C(C)(O)C#N	addition of hydrogen cyanide to the carbonyl group	-41.3	8.3	-1.5
CC(=O)C(C)CC1CC1 + chlorine, ClCl = CC(=O)C(CCl)CC1CC1 + hydrogen chloride, Cl	chlorination of a saturated carbon	-119.0	-117.5	20.6
CC(=O)C(C)CC1CC1 + methane, C = ethane, CC + CC(=O)CCC1CC1	exchange of groups with methane	15.7	10.1	-1.8
CC(=O)C(C)CC1CC1 + hydrogen, [H][H] = CC(=O)C(C)CC(C)C	opening of the three-membered ring with hydrogen	-154.3	-121.3	21.3
CC(=O)C(C)CC1CC1 + hydrogen cyanide, C#N = CC(CC1CC1)C(C)(O)C#N	addition of hydrogen cyanide to the carbonyl group	-42.2	6.4	-1.1
CC(=O)C(C)CC1CC1 + methanol, CO = COC(C)(O)C(C)CC1CC1	addition of methanol to the carbonyl group	-31.4	26.5	-4.6
CC(=O)C(C)CC1CC1 + hydrogen, [H][H] = CCCCC(C)C(C)=O	opening of the three-membered ring with hydrogen	-149.0	-118.3	20.7
CC(=O)C(C)CC1CC1 + hydroxylamine, NO = CC(=NO)C(C)CC1CC1 + water, O	oxime formation	-44.1	-37.3	6.5
CC(=O)C(C)CC1CC1 + methylamine, CN = CN=C(C)C(C)CC1CC1 + water, O	imine formation with methylamine	1.9	7.6	-1.3
CC(=O)C(C)CCN + methane, C = CC(=O)C(C)C + ethylamine, CCN	exchange of groups with methane	19.6	7.2	-1.3
CC(=O)C(C)CCN + water, O = CC(CCN)C(C)(O)O	hydration of the carbonyl group	-17.3	36.8	-6.4
CC(=O)C(C)CCN + methane, C = ethane, CC + CC(C=O)CCN	exchange of groups with methane	45.3	40.4	-7.1
CC(=O)C(C)CCN + chlorine, ClCl = CC(=O)C(C)(Cl)CCN + hydrogen chloride, Cl	chlorination of a saturated carbon	-121.7	-119.1	20.9
CC(=O)C(C)CCN + hydroxylamine, NO = CC(=NO)C(C)CCN + water, O	oxime formation	-42.6	-37.6	6.6
CC(=O)C(C)CCN + chlorine, ClCl = CC(CCN)C(=O)CCl + hydrogen chloride, Cl	chlorination of a saturated carbon	-102.1	-99.2	17.4
CC(=O)C(C)CCN + methylamine, CN = CN=C(C)C(C)CCN + water, O	imine formation with methylamine	2.4	6.7	-1.2
CC(=O)C(C)CCN + hydrogen, [H][H] = CC(O)C(C)CCN	hydrogenation of the C=O bond	-45.5	-9.8	1.7
CC(=O)C(C)CF + hydrogen, [H][H] = CC(O)C(C)CF	hydrogenation of the C=O bond	-60.9	-19.8	3.5
CC(=O)C(C)CF + chlorine, ClCl = CC(=O)C(CF)CCl + hydrogen chloride, Cl	chlorination of a saturated carbon	-116.9	-113.0	19.8
CC(=O)C(C)CF + hydroxylamine, NO = CC(=NO)C(C)CF + water, O	oxime formation	-47.8	-40.0	7.0
CC(=O)C(C)CF + chlorine, ClCl = CC(=O)C(C)(Cl)CF + hydrogen chloride, Cl	chlorination of a saturated carbon	-124.4	-118.8	20.8
CC(=O)C(C)CF + methanol, CO = COC(C)(O)C(C)CF	addition of methanol to the carbonyl group	-42.8	17.5	-3.1
CC(=O)C(C)CF + methane, C = ethane, CC + CC(C=O)CF	exchange of groups with methane	40.5	38.3	-6.7
CC(=O)C(C)CF + hydrogen cyanide, C#N = CC(CF)C(C)(O)C#N	addition of hydrogen cyanide to the carbonyl group	-50.6	1.6	-0.3
CC(=O)C(C)CF + methylamine, CN = CN=C(C)C(C)CF + water, O	imine formation with methylamine	-5.2	0.5	-0.1